## Conformers (calculated, gas phase, atoms numbered as in the SMILES, hydrogens last, ±0.4 kJ/mol)

### C1CC[C@@H]2OC[C@@H]3NC[C@@H](Cc4nn[nH]n4)C[C@@H]3[C@H]2C1

conformer,shape,relative energy (kJ/mol)
1,C9-C10-C11-C12 74°; C10-C11-C12-N13 92°,0.00
2,C9-C10-C11-C12 -173°; C10-C11-C12-N13 -94°,0.74
3,C9-C10-C11-C12 -173°; C10-C11-C12-N13 71°,1.17
4,C9-C10-C11-C12 -55°; C10-C11-C12-N13 128°,4.79

### C1CC[C@@H]2OC[C@@H]3NC[C@H](Cc4nn[nH]n4)C[C@@H]3[C@@H]2C1

conformer,shape,relative energy (kJ/mol)
1,C9-C10-C11-C12 63°; C10-C11-C12-N13 -96°,0.00
2,C9-C10-C11-C12 -66°; C10-C11-C12-N13 86°,1.00
3,C9-C10-C11-C12 -70°; C10-C11-C12-N13 -94°,2.07
4,C9-C10-C11-C12 -74°; C10-C11-C12-N13 -99°,2.16
5,C9-C10-C11-C12 172°; C10-C11-C12-N13 -70°,11.54

### C1CC[C@@H]2OCC[C@@H]3CCN[C@@H](CO[C@@]45CCCN[C@@H]4C5)[C@H]3[C@H]2C1

conformer,shape,relative energy (kJ/mol)
1,N11-C12-C13-O14 75°; C12-C13-O14-C15 -174°; C13-O14-C15-C16 79°,0.00
2,N11-C12-C13-O14 -147°; C12-C13-O14-C15 175°; C13-O14-C15-C16 80°,1.84
3,N11-C12-C13-O14 73°; C12-C13-O14-C15 -172°; C13-O14-C15-C16 82°,7.79
4,N11-C12-C13-O14 66°; C12-C13-O14-C15 -174°; C13-O14-C15-C16 -73°,14.47
5,N11-C12-C13-O14 -56°; C12-C13-O14-C15 -63°; C13-O14-C15-C16 97°,14.58

### C1CC[C@@H]2OCC[C@@H]3CCN[C@@H](CO[C@]45CCCN[C@H]4C5)[C@H]3[C@@H]2C1

conformer,shape,relative energy (kJ/mol)
1,N11-C12-C13-O14 -42°; C12-C13-O14-C15 178°; C13-O14-C15-C16 65°,0.00
2,N11-C12-C13-O14 71°; C12-C13-O14-C15 -166°; C13-O14-C15-C16 -72°,4.09
3,N11-C12-C13-O14 70°; C12-C13-O14-C15 -168°; C13-O14-C15-C16 -69°,5.39
4,N11-C12-C13-O14 72°; C12-C13-O14-C15 -169°; C13-O14-C15-C16 -70°,9.13
5,N11-C12-C13-O14 -95°; C12-C13-O14-C15 77°; C13-O14-C15-C16 67°,12.80